Calculated bonds broken and formed (isolated molecules, 298.15 K, bond dissociation enthalpies in kJ/mol, machine-learned potential, ±2 kJ/mol)

FC(F)(F)CC#CCS + O -> OCC#CCS + FC(F)F
Broken: C-C in FC(F)(F)CC#CCS 365.7, O-H in O 496.4
Formed: C-O in OCC#CCS 336.0, C-H in FC(F)F 446.1
ΔH = 862.1 - 782.1 = 80.0 kJ/mol